Reaction enthalpies from bond strengths, computed (isolated molecules, 298.15 K, bond dissociation enthalpies in kJ/mol, ±1.8 kJ/mol):

COC(C)(N)O + hydrogen chloride, Cl -> chloromethane, CCl + COC(N)O: ΔH 47.7 kJ/mol
  broken: C-C in COC(C)(N)O 367.6, Cl-H in hydrogen chloride, Cl 431.1
  formed: C-Cl in chloromethane, CCl 349.7, C-H in COC(N)O 401.3